Bond dissociation enthalpies of CSC1CCC(Cl)CC1 (calculated, gas phase, 298.15 K, from a machine-learned potential, ±0.02 eV)

bond: radicals formed; bond dissociation enthalpy (eV)
- C-H: CSC1[CH]CC(Cl)CC1 + [H] (hydrogen atom); 4.299
- C-H: CSC1C[CH]C(Cl)CC1 + [H] (hydrogen atom); 4.266
- C-H: CSC1CC[C](Cl)CC1 + [H] (hydrogen atom); 4.194
- C-H: [CH2]SC1CCC(Cl)CC1 + [H] (hydrogen atom); 4.052
- C-H: CS[C]1CCC(Cl)CC1 + [H] (hydrogen atom); 4.015
- C-Cl: CSC1CC[CH]CC1 + [Cl] (chlorine atom); 3.735
- C-S: [CH3] (methyl radical) + [S]C1CCC(Cl)CC1; 3.199
- C-S: C[S] + ClC1CC[CH]CC1; 3.149